**Computed bond dissociation enthalpies (isolated molecules, 298.15 K, ±0.5 kcal/mol)**

COCCNC(=O)CN

bond	radicals formed	bond dissociation enthalpy (kcal/mol)
C-C	[CH2]OC + [CH2]NC(=O)CN	80.7
C-C	COCCN[C]=O + [CH2]N	82.2
C-O	[CH3] + NCC(=O)NCC[O]	83.5
C-N	[CH2]C(=O)NCCOC + [NH2]	83.9
C-H	COCCNC(=O)[CH]N + [H]	86.7
C-O	C[O] + [CH2]CNC(=O)CN	87.3
C-H	COC[CH]NC(=O)CN + [H]	92.9
C-H	CO[CH]CNC(=O)CN + [H]	96.0
C-H	[CH2]OCCNC(=O)CN + [H]	96.4
C-N	COCC[NH] + NC[C]=O	98.5
C-N	[CH2]COC + [NH]C(=O)CN	99.0
N-H	COCCNC(=O)C[NH] + [H]	99.7
N-H	COCC[N]C(=O)CN + [H]	110.0

C=CC=CC=Cc1ccc(C)cc1

bond	radicals formed	bond dissociation enthalpy (kcal/mol)
C-H	[CH2]c1ccc(C=CC=CC=C)cc1 + [H]	87.0
C-H	C=[C]C=CC=Cc1ccc(C)cc1 + [H]	94.9
C-H	C=CC=C[C]=Cc1ccc(C)cc1 + [H]	97.2
C-H	C=CC=[C]C=Cc1ccc(C)cc1 + [H]	99.4
C-C	C=CC=CC=Cc1cc[c]cc1 + [CH3]	103.5
C-H	C=C[C]=CC=Cc1ccc(C)cc1 + [H]	103.9
C-H	C=CC=CC=[C]c1ccc(C)cc1 + [H]	105.7
C-H	[CH]=CC=CC=Cc1ccc(C)cc1 + [H]	111.8
C-H	C=CC=CC=Cc1c[c]c(C)cc1 + [H]	112.4
C-H	C=CC=CC=Cc1[c]cc(C)cc1 + [H]	112.7
C-C	[CH]=C + [CH]=CC=Cc1ccc(C)cc1	117.8
C-C	[CH]=CC=CC=C + Cc1cc[c]cc1	118.7
C-C	[CH]=CC=C + [CH]=Cc1ccc(C)cc1	119.1

C#CC(O)CC(=O)O

bond	radicals formed	bond dissociation enthalpy (kcal/mol)
C-C	C#C[CH]O + [CH2]C(=O)O	72.2
C-O	C#C[CH]CC(=O)O + [OH]	83.8
C-H	C#C[C](O)CC(=O)O + [H]	85.5
C-C	C#CC([CH2])O + O=[C]O	95.2
C-H	C#CC(O)[CH]C(=O)O + [H]	97.3
O-H	C#CC([O])CC(=O)O + [H]	109.5
C-O	C#CC(O)C[C]=O + [OH]	110.4
O-H	C#CC(O)CC([O])=O + [H]	111.7
C-C	[C]#C + O=C(O)C[CH]O	117.9
C-H	[C]#CC(O)CC(=O)O + [H]	133.1